Computed positions (Å) and forces (eV/Å, ±0.009), distorted molecules. Atoms in the order of the SMILES, hydrogens last

COC(=O)C[C@H](B(O)O)C(=O)O:

Energy above the relaxed shape: 7.803 eV

21
positions, forces
C -1.709 -2.709 1.888 -0.506 13.794 8.470
O -1.598 -1.969 0.769 1.531 2.326 -5.095
C -1.073 -0.797 0.675 0.227 7.188 6.185
O -0.916 0.227 1.888 -1.927 -7.183 -4.856
C -0.735 0.013 -0.567 -3.039 0.916 -0.207
C 0.780 0.402 -0.562 -1.435 -1.474 -3.211
B 1.431 1.533 0.308 -2.013 0.137 4.221
O 2.566 2.123 -0.051 1.329 -0.693 -2.256
O 0.860 1.806 1.591 7.705 3.424 -4.180
C 1.073 0.657 -2.019 8.835 -0.353 -0.455
O 2.299 0.691 -2.542 -4.572 0.343 2.837
O 0.102 0.774 -2.776 -3.502 3.175 -5.758
H -0.940 -2.222 2.610 -0.301 -2.207 -0.991
H -1.772 -3.576 1.604 -0.963 -9.361 -1.751
H -2.582 -1.980 2.511 1.198 -3.261 -1.427
H -1.225 -0.590 -1.460 1.762 1.290 1.358
H -1.322 1.121 -0.561 1.117 -3.351 0.317
H 1.299 -0.528 -0.479 0.869 -0.606 0.812
H 2.918 1.722 -0.934 -0.912 0.955 1.943
H 0.084 1.485 1.845 -4.950 -2.654 0.950
H 0.367 1.318 -3.674 -0.455 -2.401 3.093

SCOCOCc1ccc(Cl)cc1:

Energy above the relaxed shape: 5.861 eV

24
positions, forces
S 0.690 -2.590 1.397 -2.951 -3.297 3.129
C 1.221 -3.234 -0.070 4.134 6.424 -1.988
O 0.694 -2.888 -1.264 -2.721 1.737 -2.927
C 1.058 -1.583 -1.910 3.196 -2.182 1.799
O 0.823 -0.451 -1.108 -0.321 -2.386 -1.868
C -0.622 -0.297 -1.053 4.832 6.980 2.027
C -0.593 0.976 0.048 -5.697 -9.909 -1.267
C 0.031 2.029 -0.316 0.410 5.740 2.083
C -0.243 3.128 0.566 3.977 1.520 -2.590
C -1.022 3.079 1.658 -1.081 -5.137 -0.909
Cl -1.257 4.250 2.666 -0.483 5.499 3.717
C -1.687 1.904 2.034 2.648 -4.681 -6.357
C -1.499 0.684 1.131 8.312 16.133 0.174
H 1.069 -1.439 1.250 1.403 3.891 -0.650
H 1.438 -4.162 -0.088 0.136 -6.919 0.505
H 2.289 -2.893 -0.202 -0.217 0.126 0.687
H 2.200 -1.689 -2.058 -1.607 0.555 0.251
H 0.584 -1.693 -2.883 -0.509 0.613 0.190
H -0.889 -0.015 -2.015 -1.063 0.802 -1.659
H -1.027 -1.133 -0.771 -2.537 -4.471 2.034
H 0.633 2.180 -1.159 0.679 -0.142 -0.952
H 0.442 4.026 0.402 -1.472 -0.881 0.309
H -2.296 1.655 2.780 -2.304 0.372 3.364
H -2.005 -0.040 1.183 -6.767 -10.386 0.901

C#CC[C@H]1C(=O)NC(=O)[C@@H]1OC(C)=O:

Energy above the relaxed shape: 0.455 eV

23
positions, forces
C -0.973 3.621 -0.576 1.069 2.943 -1.517
C -1.357 2.622 -0.066 -0.756 -1.647 0.996
C -1.789 1.379 0.567 2.085 -0.736 -1.078
C -1.024 0.147 -0.070 0.572 1.937 1.384
C -1.341 0.019 -1.485 -3.445 -0.847 -3.275
O -2.479 0.011 -2.012 2.783 0.239 1.474
N -0.191 -0.218 -2.205 -0.030 0.033 -1.720
C 0.963 -0.180 -1.486 -2.015 0.214 2.546
O 2.054 -0.467 -1.803 2.322 -0.400 -1.097
C 0.512 0.272 -0.064 0.326 0.657 0.290
O 1.178 -0.411 1.003 -0.090 0.471 -0.133
C 1.130 -1.751 0.940 0.172 -0.286 -0.858
C 1.960 -2.379 2.005 -0.642 -0.391 1.087
O 0.525 -2.318 0.061 -0.008 -0.158 0.371
H -0.649 4.560 -1.048 -0.391 -1.198 0.585
H -2.807 1.210 0.400 -1.595 -0.139 -0.110
H -1.565 1.400 1.610 0.012 0.037 0.757
H -1.344 -0.747 0.420 -0.120 -0.582 0.321
H -0.169 -0.441 -3.211 -0.333 0.226 0.924
H 0.842 1.331 0.061 -0.406 -0.743 -0.110
H 2.980 -2.013 1.953 0.102 -0.082 -0.165
H 1.566 -2.041 2.992 0.268 -0.321 -0.642
H 1.901 -3.482 1.942 0.119 0.775 -0.033

C#CCCC(=O)OCc1ccc(C#N)cc1:

Energy above the relaxed shape: 0.378 eV

27
positions, forces
C 1.477 -0.402 1.887 -0.066 0.006 0.065
C 2.313 -0.490 1.025 0.053 -0.002 -0.056
C 3.270 -0.570 -0.079 -0.018 0.008 0.021
C 2.947 0.453 -1.175 0.017 0.018 0.003
C 1.557 0.202 -1.695 -0.040 -0.041 -0.017
O 1.181 -0.854 -2.139 0.021 0.048 0.019
O 0.775 1.289 -1.581 0.018 -0.018 -0.011
C -0.618 1.077 -1.896 -0.015 0.011 0.027
C -1.327 0.509 -0.700 0.020 -0.008 -0.038
C -1.545 -0.863 -0.586 0.010 0.034 -0.008
C -2.149 -1.386 0.548 -0.003 -0.016 -0.005
C -2.539 -0.531 1.579 0.057 0.003 -0.104
C -3.157 -1.065 2.758 -0.023 -0.013 0.056
N -3.650 -1.490 3.716 0.018 0.015 -0.041
C -2.327 0.846 1.472 1.838 -3.931 -4.768
C -1.723 1.356 0.334 0.016 -0.108 -0.064
H 0.745 -0.339 2.655 0.018 0.001 -0.016
H 4.280 -0.398 0.291 0.004 0.001 0.000
H 3.237 -1.571 -0.506 0.003 -0.016 -0.012
H 3.644 0.328 -2.002 0.003 0.003 -0.001
H 3.022 1.468 -0.795 -0.004 -0.014 0.000
H -0.698 0.420 -2.757 0.002 -0.012 -0.013
H -0.994 2.065 -2.143 -0.003 -0.002 0.001
H -1.217 -1.520 -1.380 -0.008 0.006 0.017
H -2.315 -2.449 0.644 -0.002 -0.023 -0.004
H -2.601 1.421 2.178 -1.911 4.034 4.939
H -1.552 2.421 0.249 -0.002 0.013 0.007

NC[SiH2]N:

Energy above the relaxed shape: 5.521 eV

12
positions, forces
N -1.076 0.151 -1.172 -7.082 2.581 -8.335
C -1.301 -0.524 -0.133 9.499 -4.640 8.033
Si 0.344 0.279 1.136 -0.251 3.042 -8.223
N 1.955 0.028 -0.035 -8.897 1.635 0.991
H -0.306 0.095 -1.712 3.204 -0.727 -1.593
H -1.943 -0.415 -1.694 2.718 2.765 -0.703
H -0.741 -1.461 0.043 -1.480 -0.736 -0.435
H -2.042 -0.276 0.416 -5.422 0.921 3.535
H 0.103 1.850 1.205 0.512 -1.502 -0.124
H 0.506 -0.163 2.308 0.965 -2.397 5.885
H 2.339 -0.801 0.025 3.021 -4.439 0.579
H 2.373 0.846 0.083 3.213 3.495 0.391

O=[N+]([O-])C(=S)Cc1ccncc1:

Energy above the relaxed shape: 1.057 eV

18
positions, forces
O 0.265 2.380 -1.842 1.099 1.016 -0.184
N -0.556 2.241 -0.959 0.612 -2.144 -2.969
O -0.699 2.856 0.032 -0.352 1.688 2.488
C -1.405 1.069 -1.245 -0.428 -0.452 5.547
S -2.208 0.963 -2.543 -1.536 -0.453 -2.971
C -1.571 0.184 0.091 0.630 1.036 -1.246
C -0.220 -0.462 0.326 -2.293 0.938 0.177
C 0.137 -1.574 -0.371 3.264 0.534 1.654
C 1.450 -2.056 -0.068 -0.165 -1.693 -0.278
N 2.316 -1.651 0.885 -2.368 2.462 -1.018
C 1.843 -0.450 1.414 2.776 -1.327 2.572
C 0.633 0.116 1.247 -0.844 1.517 -0.123
H -2.323 -0.524 -0.176 -0.405 -0.619 -0.084
H -1.935 0.762 0.974 0.490 -0.094 -0.947
H -0.458 -2.010 -1.099 -0.918 -0.829 -1.168
H 1.754 -2.959 -0.597 0.072 0.149 0.095
H 2.443 -0.016 2.247 -0.024 -0.461 -0.957
H 0.350 1.067 1.780 0.390 -1.266 -0.591